Computed conformers of CP(C)/C=N\OC(=O)CBr (gas phase, atoms numbered as in the SMILES, hydrogens last, machine-learned potential, ±0.4 kJ/mol)

conformer	shape	energy above the lowest (kJ/mol)
1	C1-P2-C4-N5 -67°; C4-N5-O6-C7 178°; N5-O6-C7-O8 0°; O6-C7-C9-Br10 72°	0.00
2	C1-P2-C4-N5 -161°; C4-N5-O6-C7 173°; N5-O6-C7-O8 176°; O6-C7-C9-Br10 -77°	0.11
3	C1-P2-C4-N5 164°; C4-N5-O6-C7 172°; N5-O6-C7-O8 173°; O6-C7-C9-Br10 -74°	1.03
4	C1-P2-C4-N5 -163°; C4-N5-O6-C7 -178°; N5-O6-C7-O8 -178°; O6-C7-C9-Br10 179°	2.57